Calculated conformers (gas phase, atoms numbered as in the SMILES, hydrogens last, ±0.4 kJ/mol)

C=C(CC)CO/C=C\c1ccco1

conformer,shape,ΔE (kJ/mol)
1,C1-C2-C3-C4 -1°; C1-C2-C5-O6 127°; C2-C5-O6-C7 -67°; C5-O6-C7-C8 162°; C7-C8-C9-C10 3°,0.00
2,C1-C2-C3-C4 122°; C1-C2-C5-O6 132°; C2-C5-O6-C7 -64°; C5-O6-C7-C8 179°; C7-C8-C9-C10 2°,0.84
3,C1-C2-C3-C4 -1°; C1-C2-C5-O6 122°; C2-C5-O6-C7 175°; C5-O6-C7-C8 177°; C7-C8-C9-C10 -1°,3.77
4,C1-C2-C3-C4 123°; C1-C2-C5-O6 130°; C2-C5-O6-C7 166°; C5-O6-C7-C8 173°; C7-C8-C9-C10 -1°,3.85
5,C1-C2-C3-C4 -125°; C1-C2-C5-O6 -132°; C2-C5-O6-C7 -175°; C5-O6-C7-C8 174°; C7-C8-C9-C10 2°,3.92

CC(C)(C)c1coc(Br)n1

conformer,shape,ΔE (kJ/mol)
1,C1-C2-C5-C6 0°,0.00
2,C1-C2-C5-C6 -179°,10.66

O=C(O)[C@]12CCCC[C@@H]1CCCC2

conformer,shape,ΔE (kJ/mol)
1,O1-C2-O3-H14 0°; O1-C2-C4-C5 120°,0.00
2,O1-C2-O3-H14 0°; O1-C2-C4-C5 -45°,4.41
3,O1-C2-O3-H14 0°; O1-C2-C4-C5 -99°,6.40
4,O1-C2-O3-H14 -180°; O1-C2-C4-C5 122°,19.81
5,O1-C2-O3-H14 179°; O1-C2-C4-C5 -47°,25.95